**Geometry and vibrations (calculated, isolated molecules, Å, at the energy minimum)**

**C=C[C@@H]1CC[C@@H]1B(O)O, C6H11BO2**

20
C6H11BO2
H -0.1858 -2.8740 2.4791
C -0.2334 1.9517 0.1501
H -0.4012 1.5110 2.3651
H 1.6880 0.2106 -0.7570
C 0.7866 -0.3448 -2.5576
H -1.3089 0.6196 -1.3216
B -0.3028 -1.5343 1.0899
H -1.8002 0.0486 0.9836
H 1.7094 -0.6723 -3.0143
H -0.1168 -0.4163 -3.1496
H 0.5660 2.5986 -0.2084
C 0.0083 1.1318 1.4329
O -0.4826 -1.9676 2.3713
H -1.1558 2.5261 0.2186
C -0.4713 0.6277 -0.6242
H 0.3740 -2.0141 -0.6733
C 0.7586 0.1492 -1.3175
H 1.0660 0.9151 1.5816
O 0.2374 -2.4090 0.1927
C -0.7356 -0.0578 0.7583

Harmonic vibrations (cm^-1): 47, 102, 114, 174, 196, 285, 315, 375, 388, 512, 563, 623, 654, 675, 726, 747, 840, 900, 931, 940, 955, 978, 994, 1030, 1034, 1057, 1069, 1081, 1158, 1210, 1241, 1253, 1265, 1275, 1283, 1318, 1335, 1403, 1428, 1468, 1488, 1510, 1683, 3040, 3059, 3064, 3073, 3115, 3127, 3132, 3143, 3235, 3799, 3851
Zero-point energy: 444 kJ/mol
Entropy at 298.15 K (vibrations below 60 cm^-1 counted as 60): 395.6 J/(mol K)
Rotational constants (GHz): 2.111, 1.392, 0.911

**NC(=O)Cc1nnc(/C=N\O)s1, C5H6N4O2S**

18
C5H6N4O2S
H -1.1169 -1.1076 4.5323
H -0.4549 2.5751 -0.4630
C -0.2613 1.7668 -1.1613
H 1.2162 0.1302 -2.4927
H -0.6011 -3.5060 1.5687
N -0.2204 -0.6963 -1.1195
N 1.6236 1.0502 -2.5277
N -0.3252 -1.7752 -0.3040
C -0.6803 -2.4946 1.9401
N -0.8821 -2.3829 3.1988
C -0.3537 0.4380 -0.4829
O -0.9697 -1.0472 3.5853
O 1.5939 3.1665 -1.7157
S -0.6239 0.2593 1.2014
H 2.5239 1.1935 -2.9464
C 1.0915 2.0648 -1.8128
H -1.0182 1.8072 -1.9464
C -0.5412 -1.4419 0.9459

Harmonic vibrations (cm^-1): 25, 43, 83, 96, 151, 176, 265, 312, 344, 376, 395, 411, 488, 526, 547, 582, 615, 653, 670, 687, 757, 799, 846, 880, 906, 943, 949, 1112, 1140, 1161, 1246, 1281, 1311, 1345, 1362, 1376, 1447, 1469, 1487, 1635, 1688, 1772, 3066, 3148, 3214, 3557, 3713, 3836
Zero-point energy: 328 kJ/mol
Entropy at 298.15 K (vibrations below 60 cm^-1 counted as 60): 445.6 J/(mol K)
Rotational constants (GHz): 2.246, 0.420, 0.375

**N#Cc1ccc(CC(=O)NCCF)cc1, C11H11FN2O**

26
C11H11FN2O
H 1.2816 -0.0508 3.4742
C 1.8568 2.5488 3.3694
C -0.1900 -0.1967 1.9187
F 1.6324 -0.2089 -3.0838
H -0.1831 -2.8941 -2.4948
N 2.6145 3.1139 4.0387
C 0.9172 1.8488 2.5421
H -2.6366 -0.7634 0.6734
C 0.7207 0.4764 2.7165
H -2.4058 0.4419 -0.5982
H -1.2644 2.3919 0.0153
H -0.2964 -1.7715 -3.8617
H 1.7074 -1.5371 -1.5749
C 1.4298 -1.5074 -2.6272
C -1.1718 -1.3329 -0.7308
H -1.0263 -0.0703 -2.3226
C -0.0232 -1.8658 -2.8122
C 0.2006 2.5391 1.5661
C -0.7073 1.8534 0.7703
C -1.8919 -0.2567 0.0612
H 2.0752 -2.1685 -3.2036
O -0.8548 -2.3967 -0.2271
H 0.3561 3.5999 1.4356
H -0.3365 -1.2608 2.0391
C -0.9138 0.4861 0.9379
N -0.8905 -1.0187 -2.0219

Harmonic vibrations (cm^-1): 12, 22, 37, 64, 69, 121, 139, 164, 241, 264, 299, 343, 403, 408, 435, 452, 483, 523, 548, 555, 637, 656, 693, 725, 785, 829, 838, 858, 888, 907, 957, 970, 979, 998, 1042, 1090, 1109, 1132, 1141, 1174, 1200, 1218, 1229, 1267, 1285, 1305, 1314, 1334, 1360, 1403, 1427, 1446, 1468, 1486, 1516, 1546, 1557, 1612, 1660, 1744, 2280, 3064, 3068, 3078, 3120, 3129, 3141, 3181, 3198, 3211, 3212, 3650
Zero-point energy: 537 kJ/mol
Entropy at 298.15 K (vibrations below 60 cm^-1 counted as 60): 503.5 J/(mol K)
Rotational constants (GHz): 1.012, 0.298, 0.266

**CP(C)c1nc2c(S)cccc2n1/C=N/[C@@H]1CCOCS1, C14H18N3OPS2**

39
C14H18N3OPS2
C 1.7451 -1.1019 -0.2470
H -0.6505 1.0038 0.9303
H 3.5659 3.3902 1.0558
N -1.0849 -0.9954 0.4838
C 0.3288 3.2071 -0.8974
H -4.9483 -2.1781 0.9267
C -4.7269 0.2478 1.7436
C -4.8208 -1.4285 0.1350
C 3.0193 -0.5730 -0.4808
C 2.4997 -3.2520 -0.8443
C 1.8302 1.1037 0.1349
H 0.0630 4.2625 -0.8411
C -0.3434 0.0271 0.5563
H 0.4591 -2.8385 -0.2415
C 3.7831 -2.7437 -1.0821
P 1.2685 2.7732 0.6259
H -3.0223 -2.3221 -0.5975
C 2.8290 3.6667 0.3054
H -5.2501 1.1317 2.0956
H -5.4250 -1.7259 -0.7180
C 1.4467 -2.4500 -0.4226
C -2.4618 -0.9081 0.8980
H -4.7571 -0.5313 2.5127
H 5.3453 0.5054 -0.8833
H 2.6264 4.7338 0.3913
O -5.3532 -0.1908 0.5770
S 5.6727 -0.7542 -1.1995
H 2.3260 -4.3078 -0.9968
H -3.2308 -0.6337 -1.0803
C 4.0665 -1.3942 -0.9046
C -3.3555 -1.3389 -0.2580
N 0.9863 -0.0084 0.1639
H -2.5920 -1.6028 1.7330
H 0.9171 3.0305 -1.7972
S -2.9967 0.7418 1.5024
H 4.5669 -3.4130 -1.4093
H -0.5961 2.6340 -0.9493
N 3.0422 0.7937 -0.2401
H 3.2276 3.4391 -0.6809

Harmonic vibrations (cm^-1): 20, 29, 40, 50, 65, 78, 106, 139, 153, 164, 172, 183, 201, 208, 224, 233, 244, 260, 269, 314, 317, 364, 374, 387, 401, 419, 428, 442, 518, 531, 570, 586, 591, 629, 685, 689, 693, 714, 725, 737, 766, 795, 839, 867, 869, 880, 894, 901, 906, 925, 938, 964, 971, 976, 980, 990, 997, 1051, 1076, 1090, 1120, 1165, 1167, 1184, 1201, 1242, 1265, 1274, 1287, 1304, 1310, 1321, 1335, 1340, 1343, 1361, 1382, 1410, 1412, 1425, 1460, 1461, 1464, 1471, 1475, 1478, 1480, 1503, 1507, 1516, 1632, 1637, 1729, 2695, 2986, 3005, 3025, 3032, 3044, 3044, 3094, 3102, 3122, 3124, 3127, 3135, 3141, 3147, 3183, 3199, 3252
Zero-point energy: 800 kJ/mol
Entropy at 298.15 K (vibrations below 60 cm^-1 counted as 60): 633.2 J/(mol K)
Rotational constants (GHz): 0.407, 0.130, 0.102

**CO[C@@H]1CO[C@H](S(C)(=O)=O)C1, C6H12O4S**

23
C6H12O4S
O -0.3930 0.8129 -1.3237
H 0.2517 -0.8624 1.1519
H -3.8134 -1.3312 -1.5693
H 0.2982 2.6049 -0.6436
H 0.0978 -1.1069 -1.8197
C -2.8311 -0.9538 -1.8432
C 2.5779 0.7084 2.2482
C 1.2229 0.8750 0.3475
C -0.2191 -0.5346 -0.9484
H 1.5661 -1.2917 0.0442
H -2.8654 0.1128 -2.0417
O 1.4466 1.3140 1.6592
H -0.7366 1.7259 0.5203
H 2.7113 1.1642 3.2241
C 0.7615 -0.5865 0.2281
C 0.0436 1.6314 -0.2368
H 2.4350 -0.3677 2.3733
O -1.6053 -2.6463 -0.2742
H 3.4736 0.8792 1.6436
O -2.3063 -0.4459 0.6499
H -2.4339 -1.5071 -2.6897
S -1.8016 -1.2336 -0.4384
H 2.1196 1.0393 -0.2618

Harmonic vibrations (cm^-1): 44, 60, 89, 147, 184, 192, 207, 229, 251, 284, 334, 376, 434, 458, 508, 529, 588, 694, 733, 791, 885, 924, 956, 973, 983, 1025, 1029, 1091, 1104, 1138, 1184, 1187, 1189, 1208, 1232, 1266, 1288, 1315, 1322, 1346, 1356, 1363, 1374, 1422, 1458, 1466, 1483, 1493, 1505, 1516, 1524, 2999, 3004, 3062, 3064, 3065, 3071, 3088, 3145, 3149, 3150, 3169, 3184
Zero-point energy: 496 kJ/mol
Entropy at 298.15 K (vibrations below 60 cm^-1 counted as 60): 447.3 J/(mol K)
Rotational constants (GHz): 2.048, 0.598, 0.543